Calculated isomers of C5H7BrO2 (isolated molecules, 298.15 K, ±0.4 kcal/mol)

{"isomer": "C=C(Br)CO/C=C\\O", "delta_h_relative_to_the_lowest_isomer_listed_kcal_per_mol": 45.4}
{"isomer": "C=CCC(=O)[C@H](O)Br", "delta_h_relative_to_the_lowest_isomer_listed_kcal_per_mol": 20.9}
{"isomer": "COC(=O)C/C=C\\Br", "delta_h_relative_to_the_lowest_isomer_listed_kcal_per_mol": 14.5}
{"isomer": "CC(=O)O/C=C\\CBr", "delta_h_relative_to_the_lowest_isomer_listed_kcal_per_mol": 10.4}
{"isomer": "O=C1[C@@H](Br)CC[C@H]1O", "delta_h_relative_to_the_lowest_isomer_listed_kcal_per_mol": 8.6}
{"isomer": "CC(C)C(=O)C(=O)Br", "delta_h_relative_to_the_lowest_isomer_listed_kcal_per_mol": 7.9}
{"isomer": "C/C(O)=C/C(=O)CBr", "delta_h_relative_to_the_lowest_isomer_listed_kcal_per_mol": 4.4}
{"isomer": "O=C(O)CC/C=C\\Br", "delta_h_relative_to_the_lowest_isomer_listed_kcal_per_mol": 3.4}
{"isomer": "O=C(O)C/C=C/CBr", "delta_h_relative_to_the_lowest_isomer_listed_kcal_per_mol": 3.0}
{"isomer": "C/C(Br)=C/CC(=O)O", "delta_h_relative_to_the_lowest_isomer_listed_kcal_per_mol": 0.0}